Isomers, computed (isolated molecules, 298.15 K, machine-learned potential, ±0.8 kcal/mol)

**C13H19ClN4OS**

isomer,relative enthalpy (kcal/mol)
CCN(C(=O)Nc1sncc1Cl)[C@@H]1C[C@@H]2CCC[C@@H]2N1,0.0
CN([C@@H]1CNCCC[C@H]1Cl)[C@H]1Cc2c(C=O)nsc2N1,42.3

**C13H19NO2**

isomer,relative enthalpy (kcal/mol)
CC(C)(C)[C@@H](N)C(=O)OCc1ccccc1,0.0
CC(C)[C@@H](N)C(=O)OCCc1ccccc1,0.3
CO[C@@H](NC(=O)c1ccccc1)C(C)(C)C,1.6
CC(=O)Oc1cccc(NCC(C)(C)C)c1,1.7
COc1cccc(NC(=O)CC(C)(C)C)c1,3.0
CN(CCCO)C(=O)CCc1ccccc1,5.2
CCCN(C)C(=O)Cc1ccc(OC)cc1,14.4
Nc1ccc(COCOCC2CCC2)cc1,43.6